Enthalpies of isomers of C15H26N2O2 (calculated, gas phase, 298.15 K, machine-learned potential, ±1.2 kJ/mol):

isomer: relative enthalpy (kJ/mol)
CO[C@@]1(NC(=O)[C@H]2CCC[C@@H]3CC[C@@H]32)CCCNC1: 0
CO[C@@]1(NC(=O)[C@@H]2CCC[C@H]3CC[C@H]32)CCCNC1: 7
CO[C@@]1(NC(=O)[C@@H]2CCC[C@H]3CC[C@@H]32)CCCNC1: 24
CO[C@@]1(NC(=O)[C@@H]2CCC[C@@H]3CC[C@H]32)CCCNC1: 34